**Calculated geometry and vibrations of CC(C)(C)[C@]1(C(=O)O)CN1, C7H13NO2 (gas phase, Å, at the energy minimum)**

23
CC(C)(C)[C@]1(C(=O)O)CN1 C7H13NO2
H -2.0472 0.6947 -0.6271
N -1.7588 -0.2148 -0.9628
O 0.8417 -2.5337 -0.0538
H 2.2647 -0.6171 0.1248
C 0.3677 0.3805 0.4606
H -0.3434 0.9118 -2.2026
H 2.0110 0.8081 -0.8911
H 2.4007 1.0064 0.8196
C -0.6521 -0.0838 -1.9197
H -1.1760 1.8961 0.7913
H -0.6504 -0.8158 -2.7146
O -1.2846 -2.7319 -0.6705
H 0.6109 -1.1378 1.9988
H -1.9889 -2.0774 -0.8458
H -0.1137 2.2480 -0.5880
C -0.1557 1.8168 0.4126
C 1.8559 0.3892 0.1043
H 0.4697 2.4360 1.0543
H 0.6457 0.5224 2.5962
C 0.1702 -0.1506 1.8826
H -0.8907 -0.2100 2.1321
C -0.1939 -2.0174 -0.3757
C -0.3829 -0.5195 -0.5257

Vibrational wavenumbers, cm⁻¹: 74, 82, 195, 212, 247, 264, 287, 293, 313, 353, 365, 386, 421, 467, 550, 565, 703, 761, 821, 823, 889, 914, 948, 953, 958, 967, 985, 1029, 1053, 1079, 1131, 1157, 1240, 1249, 1259, 1275, 1347, 1359, 1402, 1404, 1431, 1438, 1486, 1494, 1503, 1509, 1513, 1530, 1535, 1833, 3030, 3032, 3036, 3101, 3103, 3105, 3115, 3138, 3139, 3151, 3231, 3536, 3551
Zero-point energy: 522 kJ/mol
Entropy at 298.15 K (vibrations below 60 cm^-1 counted as 60): 411.3 J/(mol K)
Rotational constants (GHz): 1.864, 1.236, 0.987